**Molecules in contact, calculated (gas phase, best geometry found, against the relaxed molecules far apart, from a machine-learned potential, ±0.1 kcal/mol)**

| pair | binding energy (kcal/mol) | closest contact |
| --- | --- | --- |
| CSSC with [SiH4] | 2.5 | H···H 2.64 Å |
| CC(=S)[S@@](C)=O with C=C | 3.4 | O···H 2.66 Å |
| CS[N@@]1C[C@@H]1S with c1ccsc1 | 4.8 | H···C 2.74 Å |
| COC(C)=S with CC(C)=O | 5.2 | H···O 2.68 Å |
| C[P@@H]S(C)(=O)=O with Fc1ccccc1 | 5.4 | H···C 2.73 Å |
| O=C=CCS with CNC(C)=O | 6.5 | H···O 2.38 Å |
| CN(C)N=O with C#N | 7.1 | O···H 2.00 Å |
| OC1=CC1 with CC(C)=O | 9.4 | H···O 1.77 Å |
| O=C[C@@H](F)CO with c1ccncc1 | 9.6 | H···N 1.84 Å |
| N[C@@H](O)CCF with OC=O | 13.1 | N···H 1.75 Å |
| [C-]#N with NN | 15.6 | N···H 2.12 Å |
| [Br-] with OCCO | 21.4 | Br···H 2.31 Å |